Calculated bond dissociation enthalpy by substituent (gas phase, 298.15 K, machine-learned potential, ±0.02 eV)

substituent	molecule	product	bond dissociation enthalpy (eV)
hydroxymethyl	OCc1cccc(OCC(F)(F)F)c1	OCc1c[c]ccc1 + [O]CC(F)(F)F	4.421
ethyl	CCc1cccc(OCC(F)(F)F)c1	CCc1c[c]ccc1 + [O]CC(F)(F)F	4.411
nitro	O=[N+]([O-])c1cccc(OCC(F)(F)F)c1	O=[N+]([O-])c1c[c]ccc1 + [O]CC(F)(F)F	4.422
methylsulfonyl	CS(=O)(=O)c1cccc(OCC(F)(F)F)c1	CS(=O)(=O)c1c[c]ccc1 + [O]CC(F)(F)F	4.424
tert-butyl	CC(C)(C)c1cccc(OCC(F)(F)F)c1	CC(C)(C)c1c[c]ccc1 + [O]CC(F)(F)F	4.415
formyl	O=Cc1cccc(OCC(F)(F)F)c1	O=Cc1c[c]ccc1 + [O]CC(F)(F)F	4.436
hydroxy	Oc1cccc(OCC(F)(F)F)c1	Oc1c[c]ccc1 + [O]CC(F)(F)F	4.422
methyl	Cc1cccc(OCC(F)(F)F)c1	Cc1c[c]ccc1 + [O]CC(F)(F)F	4.411
phenyl	FC(F)(F)COc1cccc(-c2ccccc2)c1	[O]CC(F)(F)F + [c]1cccc(-c2ccccc2)c1	4.412
acetyl	CC(=O)c1cccc(OCC(F)(F)F)c1	CC(=O)c1c[c]ccc1 + [O]CC(F)(F)F	4.437
dimethylamino	CN(C)c1cccc(OCC(F)(F)F)c1	CN(C)c1c[c]ccc1 + [O]CC(F)(F)F	4.426
amino	Nc1cccc(OCC(F)(F)F)c1	Nc1c[c]ccc1 + [O]CC(F)(F)F	4.424
cyclopropyl	FC(F)(F)COc1cccc(C2CC2)c1	[O]CC(F)(F)F + [c]1cccc(C2CC2)c1	4.405
ethynyl	C#Cc1cccc(OCC(F)(F)F)c1	C#Cc1c[c]ccc1 + [O]CC(F)(F)F	4.411
methoxycarbonyl	COC(=O)c1cccc(OCC(F)(F)F)c1	COC(=O)c1c[c]ccc1 + [O]CC(F)(F)F	4.433
vinyl	C=Cc1cccc(OCC(F)(F)F)c1	C=Cc1c[c]ccc1 + [O]CC(F)(F)F	4.412
cyano	N#Cc1cccc(OCC(F)(F)F)c1	N#Cc1c[c]ccc1 + [O]CC(F)(F)F	4.410
chloro	FC(F)(F)COc1cccc(Cl)c1	[O]CC(F)(F)F + Clc1c[c]ccc1	4.401
carboxy	O=C(O)c1cccc(OCC(F)(F)F)c1	O=C(O)c1c[c]ccc1 + [O]CC(F)(F)F	4.432
methylthio	CSc1cccc(OCC(F)(F)F)c1	CSc1c[c]ccc1 + [O]CC(F)(F)F	4.416

substituent	molecule	product	bond dissociation enthalpy (eV)
fluoro	C=Cc1cocc1F	C=Cc1[c]occ1F + [H]	5.196
H	C=Cc1ccoc1	C=Cc1[c]occ1 + [H]	5.201
hydroxy	C=Cc1cocc1O	C=Cc1[c]occ1O + [H]	5.186
acetamido	C=Cc1cocc1NC(C)=O	C=Cc1[c]occ1NC(C)=O + [H]	5.189
ethynyl	C#Cc1cocc1C=C	C#Cc1co[c]c1C=C + [H]	5.212
cyclopropyl	C=Cc1cocc1C1CC1	C=Cc1[c]occ1C1CC1 + [H]	5.178
phenyl	C=Cc1cocc1-c1ccccc1	C=Cc1[c]occ1-c1ccccc1 + [H]	5.191
hydroxymethyl	C=Cc1cocc1CO	C=Cc1[c]occ1CO + [H]	5.194
chloro	C=Cc1cocc1Cl	C=Cc1[c]occ1Cl + [H]	5.201
formyl	C=Cc1cocc1C=O	C=Cc1[c]occ1C=O + [H]	5.207
acetoxy	C=Cc1cocc1OC(C)=O	C=Cc1[c]occ1OC(C)=O + [H]	5.196
tert-butyl	C=Cc1cocc1C(C)(C)C	C=Cc1[c]occ1C(C)(C)C + [H]	5.178
isopropyl	C=Cc1cocc1C(C)C	C=Cc1[c]occ1C(C)C + [H]	5.177
carbamoyl	C=Cc1cocc1C(N)=O	C=Cc1[c]occ1C(N)=O + [H]	5.216
mercapto	C=Cc1cocc1S	C=Cc1[c]occ1S + [H]	5.184
methoxy	C=Cc1cocc1OC	C=Cc1[c]occ1OC + [H]	5.180
methylthio	C=Cc1cocc1SC	C=Cc1[c]occ1SC + [H]	5.173
amino	C=Cc1cocc1N	C=Cc1[c]occ1N + [H]	5.177
carboxy	C=Cc1cocc1C(=O)O	C=Cc1[c]occ1C(=O)O + [H]	5.212
cyano	C=Cc1cocc1C#N	C=Cc1[c]occ1C#N + [H]	5.246

substituent	molecule	product	bond dissociation enthalpy (eV)
methylthio	CSCCCCC[N+](=O)[O-]	CSCCCC[CH][N+](=O)[O-] + [H]	4.188
carbamoyl	NC(=O)CCCCC[N+](=O)[O-]	NC(=O)CCCC[CH][N+](=O)[O-] + [H]	4.183
benzyl	O=[N+]([O-])CCCCCCc1ccccc1	O=[N+]([O-])[CH]CCCCCc1ccccc1 + [H]	4.195
carboxy	O=C(O)CCCCC[N+](=O)[O-]	O=C(O)CCCC[CH][N+](=O)[O-] + [H]	4.185
isopropyl	CC(C)CCCCC[N+](=O)[O-]	CC(C)CCCC[CH][N+](=O)[O-] + [H]	4.196
cyclopropyl	O=[N+]([O-])CCCCCC1CC1	O=[N+]([O-])[CH]CCCCC1CC1 + [H]	4.187
tert-butyl	CC(C)(C)CCCCC[N+](=O)[O-]	CC(C)(C)CCCC[CH][N+](=O)[O-] + [H]	4.191
cyano	N#CCCCCC[N+](=O)[O-]	N#CCCCC[CH][N+](=O)[O-] + [H]	4.206
trifluoromethyl	O=[N+]([O-])CCCCCC(F)(F)F	O=[N+]([O-])[CH]CCCCC(F)(F)F + [H]	4.206
phenyl	O=[N+]([O-])CCCCCc1ccccc1	O=[N+]([O-])[CH]CCCCc1ccccc1 + [H]	4.203
methoxycarbonyl	COC(=O)CCCCC[N+](=O)[O-]	COC(=O)CCCC[CH][N+](=O)[O-] + [H]	4.184
amino	NCCCCC[N+](=O)[O-]	NCCCC[CH][N+](=O)[O-] + [H]	4.204
hydroxymethyl	O=[N+]([O-])CCCCCCO	O=[N+]([O-])[CH]CCCCCO + [H]	4.183
vinyl	C=CCCCCC[N+](=O)[O-]	C=CCCCC[CH][N+](=O)[O-] + [H]	4.188
bromo	O=[N+]([O-])CCCCCBr	O=[N+]([O-])[CH]CCCCBr + [H]	4.188
chloro	O=[N+]([O-])CCCCCCl	O=[N+]([O-])[CH]CCCCCl + [H]	4.172
fluoro	O=[N+]([O-])CCCCCF	O=[N+]([O-])[CH]CCCCF + [H]	4.201
ethyl	CCCCCCC[N+](=O)[O-]	CCCCCC[CH][N+](=O)[O-] + [H]	4.184
H	CCCCC[N+](=O)[O-]	CCCC[CH][N+](=O)[O-] + [H]	4.182
aminomethyl	NCCCCCC[N+](=O)[O-]	NCCCCC[CH][N+](=O)[O-] + [H]	4.174